# Enthalpies of isomers of C9H13BrS (calculated, isolated molecules, 298.15 K, from a machine-learned potential, ±0.9 kJ/mol)

isomer: ΔH relative to the lowest isomer listed (kJ/mol)
C=C[C@@H](Br)S/C=C\C1CCC1: 0.4
C=C[C@@H](Br)S/C=C/C1CCC1: 0.0